**Enthalpies of homolysis (calculated, isolated molecules, 298.15 K, ±0.4 kcal/mol)**

**O=CC1CCNCNC1**

bond: radicals formed, enthalpy of homolysis (kcal/mol)
C-C: [CH]=O (formyl radical) + [CH]1CCNCNC1, 79.5
C-H: O=C[C]1CCNCNC1 + [H] (hydrogen atom), 83.5
C-H: O=CC1C[CH]NCNC1 + [H] (hydrogen atom), 87.6
C-H: O=[C]C1CCNCNC1 + [H] (hydrogen atom), 89.1
C-H: O=CC1CCN[CH]NC1 + [H] (hydrogen atom), 89.5
C-H: O=CC1[CH]NCNCC1 + [H] (hydrogen atom), 90.2
N-H: O=CC1CC[N]CNC1 + [H] (hydrogen atom), 93.5
N-H: O=CC1CCNC[N]C1 + [H] (hydrogen atom), 93.9
C-H: O=CC1[CH]CNCNC1 + [H] (hydrogen atom), 96.4

**O=CC1CCS1**

C-C: [CH]=O (formyl radical) + [CH]1CCS1, 78.0
C-H: O=C[C]1CCS1 + [H] (hydrogen atom), 81.6
C-H: O=[C]C1CCS1 + [H] (hydrogen atom), 90.6
C-H: O=CC1C[CH]S1 + [H] (hydrogen atom), 94.9
C-H: O=CC1[CH]CS1 + [H] (hydrogen atom), 101.2

**O=CC1CNC(F)O1**

C-C: [CH]=O (formyl radical) + FC1NC[CH]O1, 79.9
C-H: O=C[C]1CNC(F)O1 + [H] (hydrogen atom), 83.1
C-H: O=[C]C1CNC(F)O1 + [H] (hydrogen atom), 90.9
C-H: O=CC1[CH]NC(F)O1 + [H] (hydrogen atom), 93.1
N-H: O=CC1C[N]C(F)O1 + [H] (hydrogen atom), 99.2
C-H: O=CC1CN[C](F)O1 + [H] (hydrogen atom), 101.4
C-F: O=CC1CN[CH]O1 + [F] (fluorine atom), 119.6

**O=CC1CNCN1**

C-H: O=C[C]1CNCN1 + [H] (hydrogen atom), 75.6
C-C: [CH]=O (formyl radical) + [CH]1CNCN1, 78.3
C-H: O=[C]C1CNCN1 + [H] (hydrogen atom), 90.4
C-H: O=CC1CN[CH]N1 + [H] (hydrogen atom), 92.1
C-H: O=CC1[CH]NCN1 + [H] (hydrogen atom), 92.6
N-H: O=CC1C[N]CN1 + [H] (hydrogen atom), 94.1
N-H: O=CC1CNC[N]1 + [H] (hydrogen atom), 95.7

**O=CC1CNCO1**

C-C: [CH]=O (formyl radical) + [CH]1CNCO1, 78.2
C-H: O=C[C]1CNCO1 + [H] (hydrogen atom), 79.7
C-H: O=[C]C1CNCO1 + [H] (hydrogen atom), 89.5
N-H: O=CC1C[N]CO1 + [H] (hydrogen atom), 93.8
C-H: O=CC1CN[CH]O1 + [H] (hydrogen atom), 94.0
C-H: O=CC1[CH]NCO1 + [H] (hydrogen atom), 94.5

**O=CC1SCC1(O)NO**

N-O: [NH]C1(O)CSC1C=O + [OH] (hydroxyl radical), 64.9
C-N: O=CC1SC[C]1O + [NH]O, 73.6
O-H: [O]NC1(O)CSC1C=O + [H] (hydrogen atom), 78.6
C-C: [CH]=O (formyl radical) + ONC1(O)[CH]SC1, 79.1
C-H: O=C[C]1SCC1(O)NO + [H] (hydrogen atom), 82.5
N-H: O=CC1SCC1(O)[N]O + [H] (hydrogen atom), 85.2
C-H: O=[C]C1SCC1(O)NO + [H] (hydrogen atom), 91.2
C-H: O=CC1S[CH]C1(O)NO + [H] (hydrogen atom), 95.3
C-O: O=CC1SC[C]1NO + [OH] (hydroxyl radical), 98.8
O-H: [O]C1(NO)CSC1C=O + [H] (hydrogen atom), 110.6